Computed conformers (isolated molecules, atoms numbered as in the SMILES, hydrogens last, ±0.004 eV):

**CC(C)CC(=O)Nc1cccc(S(C)(=O)=O)c1**

conformer: shape | energy above the lowest (eV)
1: C1-C2-C4-C5 -64°; C2-C4-C5-O6 -48°; C4-C5-N7-C8 178°; C5-N7-C8-C9 2°; C11-C12-S13-C14 -85° | 0.000
2: C1-C2-C4-C5 65°; C2-C4-C5-O6 48°; C4-C5-N7-C8 -177°; C5-N7-C8-C9 3°; C11-C12-S13-C14 -82° | 0.000
3: C1-C2-C4-C5 -178°; C2-C4-C5-O6 108°; C4-C5-N7-C8 177°; C5-N7-C8-C9 1°; C11-C12-S13-C14 84° | 0.029
4: C1-C2-C4-C5 -58°; C2-C4-C5-O6 99°; C4-C5-N7-C8 176°; C5-N7-C8-C9 -5°; C11-C12-S13-C14 84° | 0.030
5: C1-C2-C4-C5 62°; C2-C4-C5-O6 81°; C4-C5-N7-C8 174°; C5-N7-C8-C9 5°; C11-C12-S13-C14 84° | 0.048

**CC(C)c1cccc(NC(=O)CC(F)(F)F)c1**

1: C1-C2-C4-C5 121°; C7-C8-N9-C10 -179°; C8-N9-C10-O11 2°; N9-C10-C12-C13 56°; C10-C12-C13-F14 172° | 0.000
2: C1-C2-C4-C5 63°; C7-C8-N9-C10 -179°; C8-N9-C10-O11 2°; N9-C10-C12-C13 57°; C10-C12-C13-F14 171° | 0.012
3: C1-C2-C4-C5 61°; C7-C8-N9-C10 0°; C8-N9-C10-O11 1°; N9-C10-C12-C13 60°; C10-C12-C13-F14 172° | 0.015
4: C1-C2-C4-C5 118°; C7-C8-N9-C10 2°; C8-N9-C10-O11 2°; N9-C10-C12-C13 55°; C10-C12-C13-F14 -69° | 0.015
5: C1-C2-C4-C5 -118°; C7-C8-N9-C10 180°; C8-N9-C10-O11 0°; N9-C10-C12-C13 -180°; C10-C12-C13-F14 61° | 0.089

**CC(C)c1cccc(NC(=O)CC(N)=O)c1**

1: C1-C2-C4-C5 117°; C7-C8-N9-C10 -175°; C8-N9-C10-O11 -1°; N9-C10-C12-C13 -36°; C10-C12-C13-N14 -130°; hydrogen bond N9-H···O15 1.92 Å | 0.000
2: C1-C2-C4-C5 119°; C7-C8-N9-C10 6°; C8-N9-C10-O11 -2°; N9-C10-C12-C13 -37°; C10-C12-C13-N14 -129°; hydrogen bond N9-H···O15 1.92 Å | 0.013
3: C1-C2-C4-C5 -59°; C7-C8-N9-C10 174°; C8-N9-C10-O11 2°; N9-C10-C12-C13 38°; C10-C12-C13-N14 128°; hydrogen bond N9-H···O15 1.93 Å | 0.013
4: C1-C2-C4-C5 -61°; C7-C8-N9-C10 -4°; C8-N9-C10-O11 2°; N9-C10-C12-C13 36°; C10-C12-C13-N14 130°; hydrogen bond N9-H···O15 1.92 Å | 0.014

**CC(C)c1cccc(NC(=O)CCN)c1**

1: C1-C2-C4-C5 121°; C7-C8-N9-C10 -177°; C8-N9-C10-O11 0°; N9-C10-C12-C13 39°; C10-C12-C13-N14 -71°; hydrogen bond N9-H···N14 1.99 Å | 0.000
2: C1-C2-C4-C5 64°; C7-C8-N9-C10 -178°; C8-N9-C10-O11 -1°; N9-C10-C12-C13 37°; C10-C12-C13-N14 -70°; hydrogen bond N9-H···N14 1.98 Å | 0.013
3: C1-C2-C4-C5 118°; C7-C8-N9-C10 -1°; C8-N9-C10-O11 1°; N9-C10-C12-C13 37°; C10-C12-C13-N14 -71°; hydrogen bond N9-H···N14 1.99 Å | 0.017
4: C1-C2-C4-C5 62°; C7-C8-N9-C10 -2°; C8-N9-C10-O11 0°; N9-C10-C12-C13 -39°; C10-C12-C13-N14 71°; hydrogen bond N9-H···N14 1.99 Å | 0.017
5: C1-C2-C4-C5 120°; C7-C8-N9-C10 -178°; C8-N9-C10-O11 1°; N9-C10-C12-C13 -168°; C10-C12-C13-N14 65° | 0.076

**CC(C)c1cccc(NC(=O)CCl)c1**

1: C1-C2-C4-C5 118°; C7-C8-N9-C10 -176°; C8-N9-C10-O11 0°; N9-C10-C12-Cl13 4° | 0.000
2: C1-C2-C4-C5 62°; C7-C8-N9-C10 176°; C8-N9-C10-O11 0°; N9-C10-C12-Cl13 -2° | 0.012
3: C1-C2-C4-C5 61°; C7-C8-N9-C10 0°; C8-N9-C10-O11 0°; N9-C10-C12-Cl13 0° | 0.014
4: C1-C2-C4-C5 -117°; C7-C8-N9-C10 5°; C8-N9-C10-O11 -1°; N9-C10-C12-Cl13 2° | 0.015

**CC(C)c1cccc(NC(=O)CN(C)C)c1**

1: C1-C2-C4-C5 117°; C7-C8-N9-C10 -179°; C8-N9-C10-O11 -1°; N9-C10-C12-N13 -25°; C10-C12-N13-C14 -77°; hydrogen bond N9-H···N13 2.14 Å | 0.000
2: C1-C2-C4-C5 -66°; C7-C8-N9-C10 179°; C8-N9-C10-O11 1°; N9-C10-C12-N13 25°; C10-C12-N13-C14 -161°; hydrogen bond N9-H···N13 2.14 Å | 0.014
3: C1-C2-C4-C5 -62°; C7-C8-N9-C10 -6°; C8-N9-C10-O11 3°; N9-C10-C12-N13 25°; C10-C12-N13-C14 -162°; hydrogen bond N9-H···N13 2.14 Å | 0.017
4: C1-C2-C4-C5 60°; C7-C8-N9-C10 -1°; C8-N9-C10-O11 -1°; N9-C10-C12-N13 -25°; C10-C12-N13-C14 161°; hydrogen bond N9-H···N13 2.14 Å | 0.017
5: C1-C2-C4-C5 117°; C7-C8-N9-C10 177°; C8-N9-C10-O11 2°; N9-C10-C12-N13 -121°; C10-C12-N13-C14 55° | 0.230